## Calculated isomers (gas phase, 298.15 K, machine-learned potential, ±0.19 kcal/mol)

### C6H12O3

| isomer | enthalpy above the lowest of these (kcal/mol) |
| --- | --- |
| CO[C@@H]1CCOC[C@H]1O | 0.0 |
| CO[C@@H]1CCOC[C@@H]1O | 0.2 |

### C8H18Si

| isomer | enthalpy above the lowest of these (kcal/mol) |
| --- | --- |
| CC(C)(C)[C@@H]1CC[C@@H]1[SiH3] | 2.2 |
| CC(C)(C)[C@@H]1CC[C@H]1[SiH3] | 0.0 |

### C11H11F3O

| isomer | enthalpy above the lowest of these (kcal/mol) |
| --- | --- |
| FC(F)(F)O[C@@H]1C[C@H]1Cc1ccccc1 | 0.0 |
| FC(F)(F)O[C@@H]1C[C@@H]1Cc1ccccc1 | 0.7 |